**Reaction enthalpies from bond strengths (computed, isolated molecules, 298.15 K, bond dissociation enthalpies in kJ/mol, from a machine-learned potential, ±2 kJ/mol)**

N#CC(O)C(=O)OCC1CC1 + methane, C → CC(O)C#N + O=COCC1CC1: ΔH 22 kJ/mol
  broken: C-C in N#CC(O)C(=O)OCC1CC1 327, C-H in methane, C 438
  formed: C-C in CC(O)C#N 330, C-H in O=COCC1CC1 413